# Reaction enthalpies from bond strengths, computed (isolated molecules, 298.15 K, bond dissociation enthalpies in kcal/mol, from a machine-learned potential, ±0.5 kcal/mol)

O=Cn1cnnn1 + hydrogen peroxide (OO) -> O=C(O)n1cnnn1 + water (O)
Broken: C-H in O=Cn1cnnn1 99.1, O-O in hydrogen peroxide (OO) 50.1
Formed: C-O in O=C(O)n1cnnn1 112.9, H-O in water (O) 118.6
ΔH = 149.2 - 231.5 = -82.3 kcal/mol